Computed geometry (gas phase, Å, at the energy minimum):

43
C14H26F2O
H 1.10 -1.94 0.91
H 0.03 -1.12 -2.55
C 0.08 0.41 2.16
H 1.30 -1.09 3.17
C -1.99 -0.24 -0.93
H -1.82 1.03 3.05
C 2.46 -0.08 -3.44
H 0.75 2.46 2.24
H 3.86 0.33 -4.74
H 0.62 0.88 -3.85
H 1.65 0.21 -0.36
H -3.05 -0.95 2.29
H 1.94 -1.32 -1.13
H 2.17 -0.19 1.92
H -1.97 -1.28 -1.27
C 1.14 -0.66 -0.79
H 2.21 -1.08 -3.82
C 1.42 -0.11 2.70
C -1.90 -0.19 0.59
C -3.04 -0.97 1.20
C 0.37 -1.42 0.29
H -2.09 0.85 0.89
H -2.97 0.14 -1.20
C -0.92 0.56 -1.68
H 1.49 1.56 -2.48
H -0.67 1.47 -1.12
C 0.32 1.78 1.50
H -1.00 -0.29 3.91
H -1.35 0.91 -2.62
F -2.97 -2.28 0.82
H 3.18 -0.21 -2.62
C 0.35 -0.21 -2.01
H -0.22 -2.21 -0.20
C -0.57 -0.67 1.24
H 1.01 1.73 0.67
F -4.24 -0.51 0.76
H 1.80 0.58 3.46
C -0.85 0.64 3.36
C 1.21 0.61 -2.97
H -0.41 1.37 4.04
H -0.61 2.23 1.15
O 3.03 0.72 -4.47
H -0.85 -1.45 1.95
SMILES: CC(C)(C)[C@@H]1CC[C@H](CCO)CC[C@H]1C(F)F

27
C10H12F3NO
C -1.04 -0.60 0.63
C 0.30 -1.59 4.05
C -0.20 0.92 -1.20
H -1.73 1.61 -2.38
C 0.18 -0.95 2.69
H -0.23 -1.00 4.80
H 2.00 0.18 2.86
H 1.35 -0.32 -2.00
H -0.13 -2.59 4.05
F -1.03 0.34 -4.13
H 1.34 -1.66 4.36
N -1.59 1.23 -1.45
C 1.02 0.57 1.00
C -0.08 0.30 0.18
F 0.80 1.45 -3.94
H -1.90 1.91 -0.78
C 1.14 -0.05 2.24
H -0.26 -1.04 -2.10
O 0.65 2.06 -1.19
F 0.86 -0.64 -4.43
H 1.77 1.27 0.66
C 0.31 -0.12 -2.22
C -0.91 -1.22 1.87
C 0.23 0.26 -3.68
H -1.67 -1.92 2.20
H -1.90 -0.82 0.00
H 0.70 2.41 -2.09
SMILES: Cc1ccc([C@@](N)(O)CC(F)(F)F)cc1

24
C8H10N2O3S
H -0.85 3.76 -0.73
C 0.92 0.80 1.50
H 3.18 -0.99 1.97
C -1.09 -2.86 -2.66
H -1.43 -3.66 -2.01
C 2.67 -0.77 2.90
C -0.02 -0.37 -0.19
H 3.37 -0.78 3.73
H -2.16 3.26 0.34
O 0.53 -2.66 -0.62
S 2.00 0.91 2.86
N -0.76 0.64 -0.63
H -0.12 -3.14 -3.09
O -0.97 -1.63 -1.94
H -1.81 -2.67 -3.45
C 0.19 1.93 1.13
C -1.51 2.93 -0.47
O -2.28 2.56 -1.58
H 0.27 2.86 1.67
H -2.06 1.63 -1.75
N 0.82 -0.35 0.84
C -0.66 1.79 0.04
C -0.11 -1.69 -0.92
H 1.87 -1.49 3.06
SMILES: COC(=O)c1nc(CO)cc(SC)n1

21
C9H8BNO2
N 0.99 0.06 1.70
C -0.65 1.05 0.24
H 3.19 -3.63 0.76
C 0.12 1.00 1.43
O 2.87 -1.87 2.40
H -1.72 2.87 0.72
C -1.21 0.06 -1.92
B 2.24 -2.01 1.20
H 0.67 -1.78 -1.11
C 1.18 -0.94 0.77
H -1.06 -0.72 -2.65
C -0.46 0.03 -0.72
H -2.68 1.09 -3.06
C -1.58 2.09 -0.02
H 2.53 -1.08 2.83
O 2.53 -3.05 0.38
C -2.11 1.07 -2.15
H -0.02 1.78 2.17
H -3.01 2.88 -1.38
C -2.30 2.09 -1.19
C 0.49 -0.98 -0.41
SMILES: OB(O)c1cc2ccccc2cn1